**Reaction energies (computed, gas phase, 298.15 K, ±3 kJ/mol)**

reaction: type | heat of reaction (kJ/mol) | Gibbs energy of reaction (kJ/mol)
- CC(=O)NC1CCC=C1CC(N)=O = CC(=O)NC1CCC=C1CC#N + O (water): reverse of the addition of water to the C≡N bond | 83.4 | 35.9
- CC(=O)NC1CCC(Cl)C1CC#N = CC(=O)NC1CCC=C1CC#N + Cl (hydrogen chloride): reverse of the addition of hydrogen chloride to the C=C bond | 53.9 | 8.1
- O=C1CC(Br)CC(Cl)N1CO + Cl (hydrogen chloride) = O=C1CC(Br)CCN1CO + ClCl (chlorine): reverse of the chlorination of a saturated carbon | 131.9 | 129.7
- O=CN1CCC(Br)CC1=O + [H][H] (hydrogen) = O=C1CC(Br)CCN1CO: reverse of the loss of hydrogen from the alcohol | -42.6 | -7.0
- CC(O)Cc1cccs1 + COc1ccc(CO)cc1 = COc1ccc(C(O)C(O)Cc2cccs2)cc1 + C (methane): reverse of the exchange of groups with methane | -34.2 | -18.3
- COc1ccc(C(O)=CCc2cccs2)cc1 + O (water) = COc1ccc(C(O)C(O)Cc2cccs2)cc1: reverse of the loss of water | -30.7 | 17.0